Calculated heats of reaction (gas phase, 298.15 K, machine-learned potential, ±0.03 eV):

reaction                                                                           type                                                            ΔH (eV)
CC(C)C + Cc1cccnc1C(=O)O ⇌ CC(C)(C)c1cccnc1C(=O)O + C                              reverse of the exchange of groups with methane                  0.129
COC(=O)c1ncccc1C(C)(C)C + O ⇌ CC(C)(C)c1cccnc1C(=O)O + CO                          reverse of the esterification with methanol                     0.117
CC(C)(C)c1ccc([N+](=O)[O-])nc1C(=O)O + O ⇌ CC(C)(C)c1cccnc1C(=O)O + O[N+](=O)[O-]  reverse of the nitration of the aromatic ring with nitric acid  1.190
CC(C)(C)c1ccc(Cl)nc1C(=O)O + Cl ⇌ CC(C)(C)c1cccnc1C(=O)O + ClCl                    reverse of the chlorination of the aromatic ring                1.290